Calculated bond strengths (isolated molecules, 298.15 K, some bonds left out, ±0.5 kcal/mol)

CCC(O)COC(C)=O:

bond: radicals formed, bond dissociation enthalpy (kcal/mol)
O-H: CCC([O])COC(C)=O + [H], 107.6
C-H: [CH2]CC(O)COC(C)=O + [H], 101.6
C-H: C[CH]C(O)COC(C)=O + [H], 100.2
C-H: CCC(O)[CH]OC(C)=O + [H], 99.5
C-O: CCC(O)C[O] + C[C]=O, 99.4
C-H: [CH2]C(=O)OCC(O)CC + [H], 98.5
C-O: CC[CH]COC(C)=O + [OH], 97.4
C-C: CCC(O)CO[C]=O + [CH3], 94.4
C-H: CC[C](O)COC(C)=O + [H], 91.2
C-C: [CH3] + [CH2]C(O)COC(C)=O, 90.8
C-O: [CH2]C(O)CC + CC([O])=O, 90.3
C-C: CC[CH]O + [CH2]OC(C)=O, 87.6
C-C: [CH2]C + CC(=O)OC[CH]O, 82.4

CCC(O)CP(=O)(O)O:

O-P: CCC(O)C[P](=O)O + [OH], 122.0
O-H: CCC(O)CP([O])(=O)O + [H], 115.6
O-H: CCC([O])CP(=O)(O)O + [H], 108.0
C-H: CCC(O)[CH]P(=O)(O)O + [H], 101.5
C-H: [CH2]CC(O)CP(=O)(O)O + [H], 101.2
C-H: C[CH]C(O)CP(=O)(O)O + [H], 100.1
C-P: [CH2]C(O)CC + O=[P](O)O, 95.7
C-H: CC[C](O)CP(=O)(O)O + [H], 93.1
C-C: [CH3] + [CH2]C(O)CP(=O)(O)O, 90.9
C-C: CC[CH]O + [CH2]P(=O)(O)O, 90.3
C-C: [CH2]C + O=P(O)(O)C[CH]O, 85.2

CCC(O)CS(C)(=O)=O:

O-H: CCC([O])CS(C)(=O)=O + [H], 108.2
C-H: [CH2]S(=O)(=O)CC(O)CC + [H], 104.5
C-H: CCC(O)[CH]S(C)(=O)=O + [H], 102.2
C-H: [CH2]CC(O)CS(C)(=O)=O + [H], 101.3
C-H: C[CH]C(O)CS(C)(=O)=O + [H], 100.4
C-O: CC[CH]CS(C)(=O)=O + [OH], 95.8
C-C: CC[CH]O + [CH2]S(C)(=O)=O, 92.1
C-H: CC[C](O)CS(C)(=O)=O + [H], 91.9
C-C: [CH3] + [CH2]C(O)CS(C)(=O)=O, 91.2
C-C: [CH2]C + CS(=O)(=O)C[CH]O, 83.8
C-S: [CH2]C(O)CC + C[S](=O)=O, 74.6
C-S: CCC(O)C[S](=O)=O + [CH3], 72.3

CCCC(O)CC(C)=O:

O-H: CCCC([O])CC(C)=O + [H], 108.0
C-H: [CH2]CCC(O)CC(C)=O + [H], 101.4
C-H: CC[CH]C(O)CC(C)=O + [H], 100.4
C-H: C[CH]CC(O)CC(C)=O + [H], 98.9
C-O: CCC[CH]CC(C)=O + [OH], 98.2
C-H: [CH2]C(=O)CC(O)CCC + [H], 96.3
C-H: CCCC(O)[CH]C(C)=O + [H], 94.2
C-H: CCC[C](O)CC(C)=O + [H], 93.8
C-C: [CH2]C + [CH2]C(O)CC(C)=O, 89.8
C-C: [CH3] + [CH2]CC(O)CC(C)=O, 89.3
C-C: [CH2]C(O)CCC + C[C]=O, 86.7
C-C: [CH2]CC + CC(=O)C[CH]O, 86.3
C-C: CCCC(O)C[C]=O + [CH3], 85.7
C-C: CCC[CH]O + [CH2]C(C)=O, 83.9

CCCC(O)CC(C)C:

O-H: CCCC([O])CC(C)C + [H], 105.3
C-H: [CH2]C(C)CC(O)CCC + [H], 101.7
C-H: [CH2]CCC(O)CC(C)C + [H], 101.3
C-H: CCCC(O)[CH]C(C)C + [H], 99.4
C-H: CC[CH]C(O)CC(C)C + [H], 99.3
C-H: C[CH]CC(O)CC(C)C + [H], 98.5
C-H: CCCC(O)C[C](C)C + [H], 96.5
C-O: CCC[CH]CC(C)C + [OH], 95.2
C-H: CCC[C](O)CC(C)C + [H], 94.0
C-C: [CH2]C + [CH2]C(O)CC(C)C, 88.7
C-C: [CH3] + [CH2]CC(O)CC(C)C, 88.2
C-C: [CH2]C(O)CCC + C[CH]C, 87.5
C-C: C[CH]CC(O)CCC + [CH3], 87.3
C-C: CCC[CH]O + [CH2]C(C)C, 86.0
C-C: [CH2]CC + CC(C)C[CH]O, 85.7

CCCC(O)CC=[N+]=[N-]:

O-H: CCCC([O])CC=[N+]=[N-] + [H], 107.3
C-H: [CH2]CCC(O)CC=[N+]=[N-] + [H], 101.8
C-H: CC[CH]C(O)CC=[N+]=[N-] + [H], 100.4
C-H: C[CH]CC(O)CC=[N+]=[N-] + [H], 99.1
C-O: CCC[CH]CC=[N+]=[N-] + [OH], 96.9
C-H: CCCC(O)C[C]=[N+]=[N-] + [H], 94.7
C-H: CCC[C](O)CC=[N+]=[N-] + [H], 94.1
C-C: [CH2]C + [CH2]C(O)CC=[N+]=[N-], 89.9
C-C: [CH3] + [CH2]CC(O)CC=[N+]=[N-], 89.5
C-C: [CH2]C(O)CCC + [CH]=[N+]=[N-], 87.6
C-C: [CH2]CC + [N-]=[N+]=CC[CH]O, 86.7
C-H: CCCC(O)[CH]C=[N+]=[N-] + [H], 75.6
C-C: CCC[CH]O + [CH2]C=[N+]=[N-], 69.7